Bond dissociation enthalpies of C=Cc1cc(C(=O)O)c(-c2ccccc2)o1, computed (isolated molecules, 298.15 K, from a machine-learned potential, ±0.03 eV):

{"bond": "C-C", "radicals_formed": "[CH]=C (vinyl radical) + O=C(O)c1c[c]oc1-c1ccccc1", "bond_dissociation_enthalpy_ev": 5.514}
{"bond": "C-C", "radicals_formed": "C=Cc1cc(C(=O)O)[c]o1 + [c]1ccccc1 (phenyl radical)", "bond_dissociation_enthalpy_ev": 5.507}
{"bond": "C-H", "radicals_formed": "C=Cc1[c]c(C(=O)O)c(-c2ccccc2)o1 + [H] (hydrogen atom)", "bond_dissociation_enthalpy_ev": 5.251}
{"bond": "C-H", "radicals_formed": "[CH]=Cc1cc(C(=O)O)c(-c2ccccc2)o1 + [H] (hydrogen atom)", "bond_dissociation_enthalpy_ev": 4.901}
{"bond": "C-H", "radicals_formed": "C=Cc1cc(C(=O)O)c(-c2[c]cccc2)o1 + [H] (hydrogen atom)", "bond_dissociation_enthalpy_ev": 4.895}
{"bond": "C-H", "radicals_formed": "C=Cc1cc(C(=O)O)c(-c2cc[c]cc2)o1 + [H] (hydrogen atom)", "bond_dissociation_enthalpy_ev": 4.892}
{"bond": "C-H", "radicals_formed": "C=Cc1cc(C(=O)O)c(-c2c[c]ccc2)o1 + [H] (hydrogen atom)", "bond_dissociation_enthalpy_ev": 4.889}
{"bond": "C-C", "radicals_formed": "C=Cc1c[c]c(-c2ccccc2)o1 + O=[C]O", "bond_dissociation_enthalpy_ev": 4.847}
{"bond": "O-H", "radicals_formed": "C=Cc1cc(C([O])=O)c(-c2ccccc2)o1 + [H] (hydrogen atom)", "bond_dissociation_enthalpy_ev": 4.720}
{"bond": "C-O", "radicals_formed": "C=Cc1cc([C]=O)c(-c2ccccc2)o1 + [OH] (hydroxyl radical)", "bond_dissociation_enthalpy_ev": 4.656}
{"bond": "C-H", "radicals_formed": "C=[C]c1cc(C(=O)O)c(-c2ccccc2)o1 + [H] (hydrogen atom)", "bond_dissociation_enthalpy_ev": 4.544}